Enthalpies of isomers (calculated, isolated molecules, 298.15 K):

C19H29NO (±1.3 kJ/mol):

isomer: ΔH relative to the lowest isomer listed (kJ/mol)
- CC(C)(C)[C@H]1CCCCCC[C@@H]1NC(=O)c1ccccc1: 1
- CC(C)(C)[C@H]1CCCCCC[C@H]1NC(=O)c1ccccc1: 0

C12H12O4 (±1.1 kJ/mol):

- COC(=O)/C(O)=C\C(=O)Cc1ccccc1: 37
- COC(=O)/C(O)=C/C(=O)Cc1ccccc1: 0

C6H11BO5S (±1 kJ/mol):

- CS(=O)(=O)[C@H]1CC[C@@H](B(O)O)C1=O: 0
- CS(=O)(=O)[C@H]1CC[C@H](B(O)O)C1=O: 3

C14H12ClN7O (±1.4 kJ/mol):

- C=C(Cl)c1nc(/N=N\c2ncccn2)cn1C(=C)O[C@H](C)C#N: 21
- C=C(Cl)c1nc(/N=N/c2ncccn2)cn1C(=C)O[C@H](C)C#N: 0

C8H16N2O (±0.9 kJ/mol):

- CC(=O)[C@H]1CNC[C@H]1N(C)C: 8
- CC(=O)[C@H]1CNC[C@@H]1N(C)C: 0

C8H15NO3 (±0.9 kJ/mol):

- COCCC(=O)/C=C(/O)N(C)C: 77
- COCCC(=O)/C=C(\O)N(C)C: 0

C7H17NOSSi (±2 kJ/mol):

- CC(=O)NCSC[Si](C)(C)C: 0
- C[Si](C)(C)[C@]1(N)CCOCS1: 93
- C/N=C(/C[S@](C)=O)[Si](C)(C)C: 182
- C[Si](C)(C)CSC(=O)CCN: 28

C15H31NOSi (±3 kJ/mol):

- CC(=O)C[Si](C)(C)[C@H]1CC[C@H](C(C)(C)C)CNC1: 0
- CC(C)(C)[C@]1(C=O)CCN[C@H](C[Si](C)(C)C)CC1: 19